Reaction thermochemistry, calculated (isolated molecules, 298.15 K, ±0.03 eV)

reaction	type	ΔH (eV)
N#CC1CC(Cl)C(=O)O1 + chlorine, ClCl = N#CC1CC(Cl)(Cl)C(=O)O1 + hydrogen chloride, Cl	chlorination of a saturated carbon	-1.038
N#CC1CC(Cl)C(=O)O1 + water, O = NC(=O)C1CC(Cl)C(=O)O1	addition of water to the C≡N bond	-1.094
N#CC1CC(Cl)C(=O)O1 + chlorine, ClCl = N#CC1(Cl)CC(Cl)C(=O)O1 + hydrogen chloride, Cl	chlorination of a saturated carbon	-1.101
N#CC1CC(Cl)C(=O)O1 = N#CC1C=CC(=O)O1 + hydrogen chloride, Cl	loss of hydrogen chloride	0.379
CC(C)(C)C#Cc1ccccc1 + hydrogen, [H][H] = CC(C)(C)C=Cc1ccccc1	hydrogenation of the C#C bond to C=C	-1.689
CC(C)(C)C#Cc1ccccc1 + methane, C = ethane, CC + CC(C)C#Cc1ccccc1	exchange of groups with methane	0.221
CC(C)(C)C#Cc1ccccc1 + nitric acid, O[N+](=O)[O-] = CC(C)(C)C#Cc1cccc([N+](=O)[O-])c1 + water, O	nitration of the aromatic ring with nitric acid	-1.310
CC(C)(C)C#Cc1ccccc1 + chlorine, ClCl = CC(C)(C)C#Cc1ccccc1Cl + hydrogen chloride, Cl	chlorination of the aromatic ring	-1.254
OB(O)c1cnsn1 + nitric acid, O[N+](=O)[O-] = O=[N+]([O-])c1nsnc1B(O)O + water, O	nitration of the aromatic ring with nitric acid	-1.106
OB(O)c1cnsn1 + chlorine, ClCl = OB(O)c1nsnc1Cl + hydrogen chloride, Cl	chlorination of the aromatic ring	-1.126
COc1ccc2nc(C#N)[nH]c2c1 + water, O = COc1ccc2nc(C(N)=O)[nH]c2c1	addition of water to the C≡N bond	-1.205
COc1ccc2nc(C#N)[nH]c2c1 + methane, C = hydrogen cyanide, C#N + COc1ccc2nc(C)[nH]c2c1	exchange of groups with methane	0.101
COc1ccc2nc(C#N)[nH]c2c1 + nitric acid, O[N+](=O)[O-] = COc1cc([N+](=O)[O-])c2nc(C#N)[nH]c2c1 + water, O	nitration of the aromatic ring with nitric acid	-1.019
COc1ccc2nc(C#N)[nH]c2c1 + chlorine, ClCl = COc1cc(Cl)c2nc(C#N)[nH]c2c1 + hydrogen chloride, Cl	chlorination of the aromatic ring	-1.186